Effects of one substituent, calculated (gas phase, 298.15 K, from a machine-learned potential, ±2 kJ/mol):

Bond dissociation enthalpy

substituent: molecule, product, bond dissociation enthalpy (kJ/mol)
cyclopropyl: CCCC#CC1CC1, [CH2]CC + [C]#CC1CC1, 512
fluoro: CCCC#CF, [CH2]CC + [C]#CF, 518
aminomethyl: CCCC#CCN, [CH2]CC + [C]#CCN, 519
H: C#CCCC, [C]#C + [CH2]CC, 524
cyanomethyl: CCCC#CCC#N, [CH2]CC + [C]#CCC#N, 530

isopropyl: CC(C)c1ccc(C=O)nn1, CC(C)c1[c]cc(C=O)nn1 + [H], 465
cyclopropyl: O=Cc1ccc(C2CC2)nn1, O=Cc1c[c]c(C2CC2)nn1 + [H], 467
mercapto: O=Cc1ccc(S)nn1, O=Cc1c[c]c(S)nn1 + [H], 469
bromo: O=Cc1ccc(Br)nn1, O=Cc1c[c]c(Br)nn1 + [H], 473
acetyl: CC(=O)c1ccc(C=O)nn1, CC(=O)c1[c]cc(C=O)nn1 + [H], 478

Oxidation of the C(=O)-H group with hydrogen peroxide with OO

substituent: molecule, product, reaction enthalpy (kJ/mol)
mercapto: O=CCC(O)S, O=C(O)CC(O)S + O, -373
cyclopropyl: O=CCC(O)C1CC1, O=C(O)CC(O)C1CC1 + O, -372
aminomethyl: NCC(O)CC=O, NCC(O)CC(=O)O + O, -372
amino: NC(O)CC=O, NC(O)CC(=O)O + O, -372
chloromethyl: O=CCC(O)CCl, O=C(O)CC(O)CCl + O, -368